Conformers (computed, isolated molecules, atoms numbered as in the SMILES, hydrogens last, machine-learned potential, ±0.1 kcal/mol):

C=C[C@H]1CSC[C@@H](Cl)[C@]1(N)OC:

conformer	shape	relative energy (kcal/mol)
1	C1-C2-C3-C4 -8°; C7-C9-N10-H22 -64°; C7-C9-O11-C12 -51°; C2 on C3 equatorial; Cl8 on C7 equatorial; N10 on C9 axial; O11 on C9 equatorial	0.00
2	C1-C2-C3-C4 -9°; C7-C9-N10-H22 175°; C7-C9-O11-C12 112°; C2 on C3 equatorial; Cl8 on C7 equatorial; N10 on C9 axial; O11 on C9 equatorial	0.59
3	C1-C2-C3-C4 115°; C7-C9-N10-H22 -171°; C7-C9-O11-C12 -54°; C2 on C3 equatorial; Cl8 on C7 equatorial; N10 on C9 axial; O11 on C9 equatorial	0.80
4	C1-C2-C3-C4 -138°; C7-C9-N10-H22 178°; C7-C9-O11-C12 -62°; C2 on C3 equatorial; Cl8 on C7 equatorial; N10 on C9 axial; O11 on C9 equatorial	2.37
5	C1-C2-C3-C4 128°; C7-C9-N10-H22 170°; C7-C9-O11-C12 61°; C2 on C3 axial; Cl8 on C7 axial; N10 on C9 equatorial; O11 on C9 axial	3.25

COC(CN(C)C)(OC)C(=O)O:

conformer	shape	relative energy (kcal/mol)
1	C1-O2-C3-C4 176°; O2-C3-C4-N5 -62°; C3-C4-N5-C6 -147°; O2-C3-O8-C9 -56°; O2-C3-C10-O11 -103°; hydrogen bond O12-H···N5 1.71 Å	0.00
2	C1-O2-C3-C4 -179°; O2-C3-C4-N5 -68°; C3-C4-N5-C6 -151°; O2-C3-O8-C9 166°; O2-C3-C10-O11 -91°; hydrogen bond O12-H···N5 1.67 Å	0.01
3	C1-O2-C3-C4 -179°; O2-C3-C4-N5 -58°; C3-C4-N5-C6 -145°; O2-C3-O8-C9 90°; O2-C3-C10-O11 -109°; hydrogen bond O12-H···N5 1.69 Å	2.40
4	C1-O2-C3-C4 57°; O2-C3-C4-N5 156°; C3-C4-N5-C6 -157°; O2-C3-O8-C9 -51°; O2-C3-C10-O11 -44°	3.79
5	C1-O2-C3-C4 -175°; O2-C3-C4-N5 -156°; C3-C4-N5-C6 166°; O2-C3-O8-C9 -64°; O2-C3-C10-O11 -143°; hydrogen bond O12-H···O2 2.09 Å	4.61

C=C/C=C(/COC)C(=O)C#CC:

conformer	shape	relative energy (kcal/mol)
1	C1-C2-C3-C4 -180°; C3-C4-C5-O6 1°; C4-C5-O6-C7 180°; C3-C4-C8-O9 178°	0.00
2	C1-C2-C3-C4 -180°; C3-C4-C5-O6 119°; C4-C5-O6-C7 -69°; C3-C4-C8-O9 -25°	0.15
3	C1-C2-C3-C4 179°; C3-C4-C5-O6 0°; C4-C5-O6-C7 179°; C3-C4-C8-O9 -3°	0.32
4	C1-C2-C3-C4 -180°; C3-C4-C5-O6 -117°; C4-C5-O6-C7 -167°; C3-C4-C8-O9 21°	0.40
5	C1-C2-C3-C4 -180°; C3-C4-C5-O6 -13°; C4-C5-O6-C7 -82°; C3-C4-C8-O9 -170°	0.73